Computed conformers of CO[C@]1(C(=O)O)C[C@@H](O)C[C@H](C#CF)c2cnncc21 (isolated molecules, atoms numbered as in the SMILES, hydrogens last, ±0.1 kcal/mol)

conformer: shape | relative energy (kcal/mol)
1: C1-O2-C3-C4 177°; O2-C3-C4-O5 176°; C3-C4-O6-H24 0°; C7-C8-O9-H28 75°; hydrogen bond O6-H···O2 1.81 Å; hydrogen bond O9-H···O5 2.02 Å | 0.00
2: C1-O2-C3-C4 174°; O2-C3-C4-O5 -175°; C3-C4-O6-H24 -3°; C7-C8-O9-H28 174°; hydrogen bond O6-H···O2 1.85 Å | 0.88
3: C1-O2-C3-C4 -44°; O2-C3-C4-O5 118°; C3-C4-O6-H24 177°; C7-C8-O9-H28 -48° | 1.11
4: C1-O2-C3-C4 -73°; O2-C3-C4-O5 6°; C3-C4-O6-H24 178°; C7-C8-O9-H28 -67° | 1.71
5: C1-O2-C3-C4 175°; O2-C3-C4-O5 -174°; C3-C4-O6-H24 -4°; C7-C8-O9-H28 -72°; hydrogen bond O6-H···O2 1.85 Å | 1.83